Conformers of COc1ccc([C@H](Cl)CC(N)=O)cc1, calculated (gas phase, atoms numbered as in the SMILES, hydrogens last, ±0.1 kcal/mol):

conformer: shape | ΔE (kcal/mol)
1: C1-O2-C3-C4 0°; C5-C6-C7-Cl8 -134°; C6-C7-C9-C10 -64°; C7-C9-C10-N11 126°; C9-C10-N11-H23 -173° | 0.00
2: C1-O2-C3-C4 -179°; C5-C6-C7-Cl8 50°; C6-C7-C9-C10 -64°; C7-C9-C10-N11 129°; C9-C10-N11-H23 -13° | 0.00
3: C1-O2-C3-C4 0°; C5-C6-C7-Cl8 -121°; C6-C7-C9-C10 -170°; C7-C9-C10-N11 -126°; C9-C10-N11-H23 18° | 0.43
4: C1-O2-C3-C4 179°; C5-C6-C7-Cl8 -123°; C6-C7-C9-C10 -170°; C7-C9-C10-N11 -128°; C9-C10-N11-H23 18° | 0.67